## Conformers (computed, isolated molecules, atoms numbered as in the SMILES, hydrogens last, from a machine-learned potential, ±0.4 kJ/mol)

### O=[N+]([O-])c1ccc(C2CC2)nc1

{"conformer": "1", "shape": "O1-N2-C4-C5 179°; C6-C7-C8-C9 144°", "energy_above_the_lowest_kj_per_mol": 0.0}
{"conformer": "2", "shape": "O1-N2-C4-C5 0°; C6-C7-C8-C9 -35°", "energy_above_the_lowest_kj_per_mol": 7.6}

### NN[C@@]1(F)CCN[C@H]1/C=N/O

{"conformer": "1", "shape": "H12-N1-N2-C3 -85°; N1-N2-C3-F4 -55°; N7-C8-C9-N10 -132°; C9-N10-O11-H22 -179°", "energy_above_the_lowest_kj_per_mol": 0.0}
{"conformer": "2", "shape": "H12-N1-N2-C3 82°; N1-N2-C3-F4 -62°; N7-C8-C9-N10 -133°; C9-N10-O11-H22 -178°", "energy_above_the_lowest_kj_per_mol": 0.7}
{"conformer": "3", "shape": "H12-N1-N2-C3 -78°; N1-N2-C3-F4 59°; N7-C8-C9-N10 8°; C9-N10-O11-H22 179°; hydrogen bond N7-H···N10 2.16 Å", "energy_above_the_lowest_kj_per_mol": 2.4}
{"conformer": "4", "shape": "H12-N1-N2-C3 -76°; N1-N2-C3-F4 57°; N7-C8-C9-N10 -7°; C9-N10-O11-H22 -180°", "energy_above_the_lowest_kj_per_mol": 5.0}
{"conformer": "5", "shape": "H12-N1-N2-C3 32°; N1-N2-C3-F4 -57°; N7-C8-C9-N10 7°; C9-N10-O11-H22 179°; hydrogen bond N7-H···N10 2.16 Å", "energy_above_the_lowest_kj_per_mol": 7.5}

### NN[C@@]1(F)CCN[C@H]1/C=N\O

{"conformer": "1", "shape": "H12-N1-N2-C3 -84°; N1-N2-C3-F4 -55°; N7-C8-C9-N10 -157°; C9-N10-O11-H22 177°; hydrogen bond N2-H···O11 2.27 Å", "energy_above_the_lowest_kj_per_mol": 0.0}
{"conformer": "2", "shape": "H12-N1-N2-C3 85°; N1-N2-C3-F4 53°; N7-C8-C9-N10 -133°; C9-N10-O11-H22 176°", "energy_above_the_lowest_kj_per_mol": 0.2}
{"conformer": "3", "shape": "H12-N1-N2-C3 33°; N1-N2-C3-F4 -58°; N7-C8-C9-N10 -163°; C9-N10-O11-H22 177°", "energy_above_the_lowest_kj_per_mol": 5.2}
{"conformer": "4", "shape": "H12-N1-N2-C3 159°; N1-N2-C3-F4 61°; N7-C8-C9-N10 -30°; C9-N10-O11-H22 9°; hydrogen bond O11-H···N7 1.77 Å", "energy_above_the_lowest_kj_per_mol": 7.1}
{"conformer": "5", "shape": "H12-N1-N2-C3 -79°; N1-N2-C3-F4 59°; N7-C8-C9-N10 -75°; C9-N10-O11-H22 -178°", "energy_above_the_lowest_kj_per_mol": 8.6}

### COC(=O)COCOCCCl

{"conformer": "1", "shape": "C1-O2-C3-O4 -1°; O2-C3-C5-O6 163°; C3-C5-O6-C7 -88°; C5-O6-C7-O8 64°; O6-C7-O8-C9 74°", "energy_above_the_lowest_kj_per_mol": 0.0}
{"conformer": "2", "shape": "C1-O2-C3-O4 1°; O2-C3-C5-O6 -174°; C3-C5-O6-C7 -76°; C5-O6-C7-O8 -64°; O6-C7-O8-C9 -67°", "energy_above_the_lowest_kj_per_mol": 0.8}
{"conformer": "3", "shape": "C1-O2-C3-O4 1°; O2-C3-C5-O6 160°; C3-C5-O6-C7 -94°; C5-O6-C7-O8 62°; O6-C7-O8-C9 72°", "energy_above_the_lowest_kj_per_mol": 2.6}
{"conformer": "4", "shape": "C1-O2-C3-O4 -1°; O2-C3-C5-O6 170°; C3-C5-O6-C7 -91°; C5-O6-C7-O8 62°; O6-C7-O8-C9 74°", "energy_above_the_lowest_kj_per_mol": 3.5}
{"conformer": "5", "shape": "C1-O2-C3-O4 1°; O2-C3-C5-O6 -168°; C3-C5-O6-C7 94°; C5-O6-C7-O8 -72°; O6-C7-O8-C9 -91°", "energy_above_the_lowest_kj_per_mol": 8.1}

### N#CCO[C@@]1(/N=N/[C@@H]2CC[C@H]3CCNC[C@H]32)CCc2[nH]cnc21

{"conformer": "1", "shape": "C2-C3-O4-C5 -122°; C3-O4-C5-N6 76°; O4-C5-N6-N7 -23°; N6-N7-C8-C9 -133°; C10 on C11 axial; C8 on C16 equatorial", "energy_above_the_lowest_kj_per_mol": 0.0}
{"conformer": "2", "shape": "C2-C3-O4-C5 91°; C3-O4-C5-N6 86°; O4-C5-N6-N7 -12°; N6-N7-C8-C9 20°; C10 on C11 axial; C8 on C16 equatorial", "energy_above_the_lowest_kj_per_mol": 1.1}
{"conformer": "3", "shape": "C2-C3-O4-C5 -97°; C3-O4-C5-N6 -71°; O4-C5-N6-N7 -2°; N6-N7-C8-C9 -139°; C10 on C11 equatorial; C8 on C16 axial", "energy_above_the_lowest_kj_per_mol": 7.0}
{"conformer": "4", "shape": "C2-C3-O4-C5 -77°; C3-O4-C5-N6 -52°; O4-C5-N6-N7 170°; N6-N7-C8-C9 -119°; C10 on C11 axial; C8 on C16 equatorial", "energy_above_the_lowest_kj_per_mol": 9.9}
{"conformer": "5", "shape": "C2-C3-O4-C5 -178°; C3-O4-C5-N6 65°; O4-C5-N6-N7 155°; N6-N7-C8-C9 99°; C10 on C11 axial; C8 on C16 equatorial", "energy_above_the_lowest_kj_per_mol": 9.9}

### OC[C@@H]1CC[C@@H]1OC(F)(F)F

{"conformer": "1", "shape": "H12-O1-C2-C3 75°; O1-C2-C3-C4 47°; C5-C6-O7-C8 161°; C6-O7-C8-F9 55°; hydrogen bond O1-H···O7 2.28 Å", "energy_above_the_lowest_kj_per_mol": 0.0}
{"conformer": "2", "shape": "H12-O1-C2-C3 75°; O1-C2-C3-C4 47°; C5-C6-O7-C8 86°; C6-O7-C8-F9 -177°; hydrogen bond O1-H···O7 2.26 Å", "energy_above_the_lowest_kj_per_mol": 1.0}
{"conformer": "3", "shape": "H12-O1-C2-C3 -178°; O1-C2-C3-C4 -71°; C5-C6-O7-C8 165°; C6-O7-C8-F9 56°", "energy_above_the_lowest_kj_per_mol": 5.6}
{"conformer": "4", "shape": "H12-O1-C2-C3 -178°; O1-C2-C3-C4 -72°; C5-C6-O7-C8 80°; C6-O7-C8-F9 -179°", "energy_above_the_lowest_kj_per_mol": 6.7}
{"conformer": "5", "shape": "H12-O1-C2-C3 -74°; O1-C2-C3-C4 169°; C5-C6-O7-C8 93°; C6-O7-C8-F9 65°", "energy_above_the_lowest_kj_per_mol": 7.5}